# Conformers of CC(C)(CS(C)(=O)=O)[C@@H]1CCO[C@H]1C(N)=O (computed, isolated molecules, atoms numbered as in the SMILES, hydrogens last, from a machine-learned potential, ±0.4 kJ/mol)

| conformer | shape | energy above the lowest (kJ/mol) |
| --- | --- | --- |
| 1 | C1-C2-C4-S5 -164°; C2-C4-S5-C6 -156°; C1-C2-C9-C10 68°; O12-C13-C14-N15 9°; C13-C14-N15-H34 -176° | 0.0 |
| 2 | C1-C2-C4-S5 -42°; C2-C4-S5-C6 -171°; C1-C2-C9-C10 57°; O12-C13-C14-N15 12°; C13-C14-N15-H34 -176° | 9.5 |
| 3 | C1-C2-C4-S5 65°; C2-C4-S5-C6 -179°; C1-C2-C9-C10 -65°; O12-C13-C14-N15 15°; C13-C14-N15-H34 -11° | 10.5 |
| 4 | C1-C2-C4-S5 48°; C2-C4-S5-C6 -88°; C1-C2-C9-C10 -69°; O12-C13-C14-N15 -5°; C13-C14-N15-H34 -179° | 16.4 |
| 5 | C1-C2-C4-S5 -168°; C2-C4-S5-C6 -169°; C1-C2-C9-C10 58°; O12-C13-C14-N15 20°; C13-C14-N15-H34 -177° | 18.6 |